Deprotonation enthalpies, calculated (gas phase, 298.15 K, from a machine-learned potential, ±0.03 eV)

CC(=O)NCC=Cc1cccc(NC(C)=O)c1:

ion formed,atom,deprotonation enthalpy (eV)
CC(=O)[N-]c1cccc(C=CCNC(C)=O)c1,N,14.583
CC(=O)[N-]CC=Cc1cccc(NC(C)=O)c1,N,14.974
[CH2-]C(=O)Nc1cccc(C=CCNC(C)=O)c1,C,15.437
[CH2-]C(=O)NCC=Cc1cccc(NC(C)=O)c1,C,15.702

CS(=O)(=O)C1CCCN(C#N)SC1N=Cc1cccnn1:

ion formed,atom,deprotonation enthalpy (eV)
CS(=O)(=O)[C-]1CCCN(C#N)SC1N=Cc1cccnn1,C,14.990
[CH2-]S(=O)(=O)C1CCCN(C#N)SC1N=Cc1cccnn1,C,15.262